Relaxed molecules, computed positions (Å). Atoms in the order of the SMILES, hydrogens last

C/C=C\C=C/C1CCC1

Angles: C1–C2–C3 127°, C2–C3–C4 126°, C3–C4–C5 126°, C4–C5–C6 128°, C5–C6–C7 119°, C5–C6–C9 118°, C7–C6–C9 87°, C6–C7–C8 89°, C7–C8–C9 88°, C6–C9–C8 88°

Positions:
C1 2.43 -2.54 -2.19
C2 1.88 -1.15 -2.27
C3 1.07 -0.55 -1.38
C4 0.56 -1.14 -0.15
C5 -0.24 -0.54 0.74
C6 -0.78 0.84 0.69
C7 -2.31 1.05 0.86
C8 -2.01 2.31 1.69
C9 -0.60 1.74 1.95
H10 3.52 -2.51 -2.19
H11 2.11 -3.07 -1.30
H12 2.12 -3.12 -3.06
H13 2.17 -0.58 -3.14
H14 0.77 0.47 -1.59
H15 0.85 -2.16 0.06
H16 -0.54 -1.11 1.61
H17 -0.43 1.39 -0.18
H18 -2.73 0.26 1.48
H19 -2.90 1.15 -0.05
H20 -2.64 2.52 2.55
H21 -1.96 3.20 1.06
H22 -0.59 1.12 2.85
H23 0.25 2.42 1.97

O=C1N[C@@H]([C@H]2CO2)[C@H]1B(O)O

Angles: O1–C2–N3 134°, O1–C2–C8 134°, N3–C2–C8 92°, C2–N3–C4 95°, N3–C4–C5 114°, N3–C4–C8 87°, C5–C4–C8 116°, C4–C5–C6 121°, C4–C5–O7 115°, C6–C5–O7 59°, C5–C6–O7 59°, C5–O7–C6 61°, C2–C8–C4 86°, C2–C8–B9 112°, C4–C8–B9 123°, C8–B9–O10 120°, C8–B9–O11 120°, O10–B9–O11 120°

Positions:
O1 1.24 -2.66 -1.03
C2 1.12 -1.65 -0.38
N3 1.89 -0.53 -0.23
C4 0.89 0.21 0.55
C5 0.34 1.40 -0.16
C6 -0.10 2.58 0.58
O7 1.16 2.57 -0.09
C8 0.02 -1.08 0.51
B9 -1.41 -1.14 -0.18
O10 -1.68 -2.11 -1.08
O11 -2.36 -0.24 0.16
H12 2.71 -0.22 -0.73
H13 1.25 0.50 1.54
H14 -0.08 1.21 -1.14
H15 -0.85 3.22 0.14
H16 -0.04 2.57 1.66
H17 -0.02 -1.58 1.47
H18 -0.90 -2.66 -1.27
H19 -3.18 -0.40 -0.31

CC(=O)[C@@H](O)Br

Angles: C1–C2–O3 124°, C1–C2–C4 118°, O3–C2–C4 117°, C2–C4–O5 112°, C2–C4–Br6 103°, O5–C4–Br6 112°

Positions:
C1 0.41 -1.12 0.97
C2 0.25 0.26 0.41
O3 0.72 1.25 0.90
C4 -0.59 0.44 -0.85
O5 -0.95 1.73 -1.04
Br6 0.61 -0.24 -2.30
H7 1.35 -1.18 1.52
H8 -0.41 -1.29 1.67
H9 0.37 -1.88 0.19
H10 -1.45 -0.22 -0.91
H11 -0.30 2.26 -0.54